## Computed electron affinities of radicals (isolated molecules, 298.15 K, ±1.6 kJ/mol)

radical,anion,electron affinity (kJ/mol)
B[CH]C=O,B[CH-]C=O,300.5